Heats of reaction, computed (gas phase, 298.15 K, machine-learned potential, ±4 kJ/mol)

| reaction | type | heat of reaction (kJ/mol) |
| --- | --- | --- |
| CC(=O)Nc1ccc(S(C)(=O)=O)cc1 + O = CC(=O)O + CS(=O)(=O)c1ccc(N)cc1 | hydrolysis of the C(=O)-N bond | 0.0 |
| CC(=O)Nc1ccc(S(C)(=O)=O)cc1 + ClCl = CS(=O)(=O)c1ccc(NC(=O)CCl)cc1 + Cl | chlorination of a saturated carbon | -111.5 |
| CC(=O)Nc1ccc(S(C)(=O)=O)cc1 + C = CC + CS(=O)(=O)c1ccc(NC=O)cc1 | exchange of groups with methane | 37.5 |
| CC(=O)Nc1ccc(S(C)(=O)=O)cc1 + O[N+](=O)[O-] = CC(=O)Nc1ccc(S(C)(=O)=O)cc1[N+](=O)[O-] + O | nitration of the aromatic ring with nitric acid | -118.9 |
| CC(=O)Oc1ccc(-c2ccccc2)cc1 + O[N+](=O)[O-] = CC(=O)Oc1ccc(-c2ccccc2[N+](=O)[O-])cc1 + O | nitration of the aromatic ring with nitric acid | -109.4 |
| CC(=O)Oc1ccc(-c2ccccc2)cc1 + ClCl = CC(=O)Oc1ccc(-c2ccc(Cl)cc2)cc1 + Cl | chlorination of the aromatic ring | -122.9 |
| CC(=O)Oc1ccc(-c2ccccc2)cc1 + O[N+](=O)[O-] = CC(=O)Oc1ccc(-c2ccc([N+](=O)[O-])cc2)cc1 + O | nitration of the aromatic ring with nitric acid | -128.6 |
| CC(=O)Oc1ccc(-c2ccccc2)cc1 + O = CC(=O)O + Oc1ccc(-c2ccccc2)cc1 | hydrolysis of the C(=O)-O bond | -8.8 |